**Bond dissociation enthalpies (calculated, gas phase, 298.15 K, ±2 kJ/mol)**

**COCC(=O)OCC1CC1**

| bond | radicals formed | bond dissociation enthalpy (kJ/mol) |
| --- | --- | --- |
| C-H | COCC(=O)OCC1[CH]C1 + hydrogen atom, [H] | 456.5 |
| C-H | COCC(=O)OC[C]1CC1 + hydrogen atom, [H] | 449.4 |
| C-C | [CH2]OC(=O)COC + [CH]1CC1 | 414.6 |
| C-O | COC[C]=O + [O]CC1CC1 | 414.0 |
| C-H | [CH2]OCC(=O)OCC1CC1 + hydrogen atom, [H] | 407.9 |
| C-H | COCC(=O)O[CH]C1CC1 + hydrogen atom, [H] | 404.1 |
| C-H | CO[CH]C(=O)OCC1CC1 + hydrogen atom, [H] | 369.2 |
| C-O | COCC([O])=O + [CH2]C1CC1 | 368.9 |
| C-C | [CH2]OC + O=[C]OCC1CC1 | 365.4 |
| C-O | methyl radical, [CH3] + [O]CC(=O)OCC1CC1 | 355.7 |
| C-O | methoxy radical, C[O] + [CH2]C(=O)OCC1CC1 | 332.4 |

**N#CCC(=O)OC(=O)CC=O**

| bond | radicals formed | bond dissociation enthalpy (kJ/mol) |
| --- | --- | --- |
| C-C | [C]#N + [CH2]C(=O)OC(=O)CC=O | 472.1 |
| C-H | N#CCC(=O)OC(=O)[CH]C=O + hydrogen atom, [H] | 387.6 |
| C-O | N#CCC([O])=O + O=[C]CC=O | 386.6 |
| C-O | N#CC[C]=O + [O]C(=O)CC=O | 386.1 |
| C-H | N#C[CH]C(=O)OC(=O)CC=O + hydrogen atom, [H] | 384.6 |
| C-H | N#CCC(=O)OC(=O)C[C]=O + hydrogen atom, [H] | 379.0 |
| C-C | N#CCC(=O)O[C]=O + [CH2]C=O | 348.4 |
| C-C | [CH2]C#N + O=[C]OC(=O)CC=O | 337.0 |
| C-C | [CH2]C(=O)OC(=O)CC#N + formyl radical, [CH]=O | 324.2 |

**N#Cc1ccc(C(=O)O)cc1N**

| bond | radicals formed | bond dissociation enthalpy (kJ/mol) |
| --- | --- | --- |
| C-C | [C]#N + Nc1[c]ccc(C(=O)O)c1 | 567.7 |
| C-H | N#Cc1c[c]c(C(=O)O)cc1N + hydrogen atom, [H] | 483.4 |
| C-H | N#Cc1ccc(C(=O)O)[c]c1N + hydrogen atom, [H] | 481.8 |
| C-H | N#Cc1[c]cc(C(=O)O)cc1N + hydrogen atom, [H] | 479.1 |
| O-H | N#Cc1ccc(C([O])=O)cc1N + hydrogen atom, [H] | 460.9 |
| C-O | N#Cc1ccc([C]=O)cc1N + hydroxyl radical, [OH] | 460.5 |
| C-N | N#Cc1[c]cc(C(=O)O)cc1 + amino radical, [NH2] | 457.0 |
| C-C | N#Cc1cc[c]cc1N + O=[C]O | 443.5 |
| N-H | N#Cc1ccc(C(=O)O)cc1[NH] + hydrogen atom, [H] | 397.4 |